**Proton affinities, computed (isolated molecules, 298.15 K, ±3 kJ/mol)**

**CN(C)CC(=O)Nc1cccc(C2CC2)c1**

ion formed	atom	proton affinity (kJ/mol)
C[NH+](C)CC(=O)Nc1cccc(C2CC2)c1	N	959.0
CN(C)CC(=[OH+])Nc1cccc(C2CC2)c1	O	930.1

**CS(=O)(=O)c1ccc2cccc(F)c2c1**

ion formed	atom	proton affinity (kJ/mol)
CS(=O)(=[OH+])c1ccc2cccc(F)c2c1	O	833.6